Conformers, calculated (isolated molecules, atoms numbered as in the SMILES, hydrogens last, ±0.1 kcal/mol)

C#Cc1cccc(OC(C)=O)c1Br:

conformer: shape | relative energy (kcal/mol)
1: C6-C7-O8-C9 -100°; C7-O8-C9-C10 -174° | 0.00
2: C6-C7-O8-C9 -99°; C7-O8-C9-C10 3° | 4.02

C=C[C@H]1[C@H](C(=O)OC)CN[C@H]1C[C@@H](C=O)Cc1ccccc1:

1: C1-C2-C3-C4 122°; C3-C4-C5-O6 -32°; C4-C5-O7-C8 177°; N10-C11-C12-C13 -55°; C11-C12-C13-C14 73° | 0.00
2: C1-C2-C3-C4 121°; C3-C4-C5-O6 -82°; C4-C5-O7-C8 -176°; N10-C11-C12-C13 -177°; C11-C12-C13-C14 75° | 0.89
3: C1-C2-C3-C4 120°; C3-C4-C5-O6 -19°; C4-C5-O7-C8 177°; N10-C11-C12-C13 -60°; C11-C12-C13-C14 -176° | 1.16
4: C1-C2-C3-C4 119°; C3-C4-C5-O6 -14°; C4-C5-O7-C8 177°; N10-C11-C12-C13 -56°; C11-C12-C13-C14 -43° | 1.26
5: C1-C2-C3-C4 123°; C3-C4-C5-O6 -22°; C4-C5-O7-C8 176°; N10-C11-C12-C13 -55°; C11-C12-C13-C14 180° | 1.99